# Electron affinities of radicals (calculated, isolated molecules, 298.15 K, ±1.8 kJ/mol)

| radical | anion | electron affinity (kJ/mol) |
| --- | --- | --- |
| [O]C1CCCNC1 | [O-]C1CCCNC1 | 197.1 |
| OC1CCC[N]C1 | OC1CCC[N-]C1 | 118.9 |
| [O]C1CCCOC1 | [O-]C1CCCOC1 | 202.5 |
| [O]C1CCCSCC1 | [O-]C1CCCSCC1 | 211.8 |
| [O]C1CCNN1 | [O-]C1CCNN1 | 212.2 |
| OC1CC[N]N1 | OC1CC[N-]N1 | 35.0 |
| OC1CCN[N]1 | OC1CCN[N-]1 | 54.0 |
| OC1CCSC1NCC1=CN=N[N]1 | OC1CCSC1NCc1cnn[n-]1 | 361.2 |
| [O]C1CNCSC1 | [O-]C1CNCSC1 | 217.1 |
| [O]C1COC(O)C1(F)Cl | [O-]C1COC(O)C1(F)Cl | 324.8 |
| [O]C1OCC(O)C1(F)Cl | [O-]C1OCC(O)C1(F)Cl | 336.5 |
| [O]C1COCSC1 | [O-]C1COCSC1 | 236.9 |
| [O]C1CSC1Cl | [O-]C1CSC1Cl | 272.3 |
| [O]C1CSCC2NC12Cl | [O-]C1CSCC2NC12Cl | 247.0 |